Computed bonds broken and formed (isolated molecules, 298.15 K, bond dissociation enthalpies in kJ/mol, from a machine-learned potential, ±2 kJ/mol)

COC(=O)c1ccccc1SC + O → CSc1ccccc1C(=O)O + CO; broken C-O in COC(=O)c1ccccc1SC 415, O-H in O 496; formed C-O in CSc1ccccc1C(=O)O 448, O-H in CO 438; ΔH 911 - 886 = 25 kJ/mol